Conformers of C=C[C@H]1C=C1P(C)C (computed, isolated molecules, atoms numbered as in the SMILES, hydrogens last, ±0.4 kJ/mol):

conformer	shape	energy above the lowest (kJ/mol)
1	C1-C2-C3-C4 153°; C4-C5-P6-C7 33°	0.0
2	C1-C2-C3-C4 151°; C4-C5-P6-C7 -138°	1.0

19
C=C[C@H]1C=C1P(C)C conformer 1, 0.0 kJ/mol
C 0.6304 -1.8469 2.6883
C 0.8612 -1.2031 1.5425
C 0.8689 0.2670 1.4039
C 1.6811 0.9399 0.3382
C 0.4038 0.9018 0.0959
P -1.0692 1.3224 -0.8100
C -0.3641 1.4584 -2.4991
C -1.8252 -0.3501 -0.8899
H 0.6349 -2.9256 2.7398
H 0.4343 -1.3037 3.6036
H 1.0569 -1.7658 0.6349
H 0.6788 0.8049 2.3309
H 2.6682 1.2480 0.0470
H -1.1759 1.5892 -3.2139
H 0.2153 0.5756 -2.7673
H 0.2759 2.3378 -2.5506
H -2.0785 -0.6727 0.1188
H -1.1538 -1.0813 -1.3392
H -2.7431 -0.2959 -1.4738

19
C=C[C@H]1C=C1P(C)C conformer 2, 1.0 kJ/mol
C -3.1649 -0.1156 -1.6972
C -1.8516 0.1209 -1.6870
C -0.8668 -0.7176 -0.9748
C 0.5439 -0.8341 -1.4715
C 0.4068 -0.0953 -0.4094
P 0.9845 1.0844 0.7923
C 0.3263 0.2888 2.3111
C 2.7478 0.5833 0.8822
H -3.8494 0.5256 -2.2322
H -3.5831 -0.9617 -1.1673
H -1.4499 0.9749 -2.2228
H -1.3004 -1.5554 -0.4323
H 1.1714 -1.2222 -2.2522
H 0.6624 0.8557 3.1783
H 0.6534 -0.7460 2.4077
H -0.7617 0.3211 2.2848
H 3.2367 0.8321 -0.0584
H 2.8567 -0.4839 1.0722
H 3.2381 1.1449 1.6766